Calculated conformers of O=C1O[C@H](c2ccccc2)C[C@H]1C1CC1 (isolated molecules, atoms numbered as in the SMILES, hydrogens last, from a machine-learned potential, ±0.1 kcal/mol):

| conformer | shape | relative energy (kcal/mol) |
| --- | --- | --- |
| 1 | O3-C4-C5-C6 162°; C11-C12-C13-C14 87° | 0.00 |
| 2 | O3-C4-C5-C6 -5°; C11-C12-C13-C14 -157° | 0.00 |
| 3 | O3-C4-C5-C6 174°; C11-C12-C13-C14 85° | 0.30 |
| 4 | O3-C4-C5-C6 -22°; C11-C12-C13-C14 -165° | 0.50 |
| 5 | O3-C4-C5-C6 -6°; C11-C12-C13-C14 40° | 0.59 |